Computed conformers of CC(=O)N[C@@H]1C[C@@]1(N)S[C@@H]1C[C@H]1C(C)(C)CP(C)C (isolated molecules, atoms numbered as in the SMILES, hydrogens last, ±0.4 kJ/mol)

| conformer | shape | energy above the lowest (kJ/mol) |
| --- | --- | --- |
| 1 | C1-C2-N4-C5 -172°; C2-N4-C5-C6 155°; C6-C7-N8-H27 87°; C6-C7-S9-C10 144°; C7-S9-C10-C11 156° | 0.00 |
| 2 | C1-C2-N4-C5 -176°; C2-N4-C5-C6 135°; C6-C7-N8-H27 93°; C6-C7-S9-C10 155°; C7-S9-C10-C11 -77° | 12.26 |
| 3 | C1-C2-N4-C5 -176°; C2-N4-C5-C6 -170°; C6-C7-N8-H27 87°; C6-C7-S9-C10 156°; C7-S9-C10-C11 -63° | 13.93 |
| 4 | C1-C2-N4-C5 -178°; C2-N4-C5-C6 -124°; C6-C7-N8-H27 77°; C6-C7-S9-C10 -76°; C7-S9-C10-C11 -82° | 16.01 |
| 5 | C1-C2-N4-C5 -179°; C2-N4-C5-C6 136°; C6-C7-N8-H27 90°; C6-C7-S9-C10 -75°; C7-S9-C10-C11 -84° | 16.71 |